# Proton affinities (computed, isolated molecules, 298.15 K, ±2 kJ/mol)

## CC(C)(C)N1CCOC(O)C1

ion formed	atom	proton affinity (kJ/mol)
CC(C)(C)[NH+]1CCOC(O)C1	N	960.8
CC(C)(C)N1CC[OH+]C(O)C1	O	847.8

## CC(C)(C)N1CCOC(S(C)(=O)=O)C1

ion formed	atom	proton affinity (kJ/mol)
CC(C)(C)[NH+]1CCOC(S(C)(=O)=O)C1	N	985.5
CC(C)(C)N1CCOC(S(C)(=O)=[OH+])C1	O	835.3
CC(C)(C)N1CC[OH+]C(S(C)(=O)=O)C1	O	820.2

## CC(C)(C)N1CCOC(S)C1

ion formed	atom	proton affinity (kJ/mol)
CC(C)(C)[NH+]1CCOC(S)C1	N	970.5
CC(C)(C)N1CCOC([SH2+])C1	S	836.0
CC(C)(C)N1CC[OH+]C(S)C1	O	834.9

## CC(C)(C)N1CCOC([N+](=O)[O-])C1

ion formed	atom	proton affinity (kJ/mol)
CC(C)(C)N1CC[OH+]C([N+](=O)[O-])C1	O	800.0